# Bond lengths and angles (calculated, isolated molecules, atoms numbered as in the SMILES, hydrogens last)

## C/N=N/Cc1ccco1

{"bond": "C1-N2", "length_angstrom": 1.460}
{"bond": "N2=N3", "length_angstrom": 1.238}
{"bond": "N3-C4", "length_angstrom": 1.475}
{"bond": "C4-C5", "length_angstrom": 1.482}
{"bond": "C5:C6", "length_angstrom": 1.357}
{"bond": "C6:C7", "length_angstrom": 1.432}
{"bond": "C7:C8", "length_angstrom": 1.354}
{"bond": "C8:O9", "length_angstrom": 1.359}
{"bond": "O9:C5", "length_angstrom": 1.363}

{"angle": "C1-N2-N3", "value_degrees": 112.4}
{"angle": "N2-N3-C4", "value_degrees": 112.0}
{"angle": "N3-C4-C5", "value_degrees": 110.0}
{"angle": "C4-C5-C6", "value_degrees": 133.5}
{"angle": "C4-C5-O9", "value_degrees": 116.3}
{"angle": "C6-C5-O9", "value_degrees": 110.2}
{"angle": "C5-C6-C7", "value_degrees": 106.4}
{"angle": "C6-C7-C8", "value_degrees": 105.9}
{"angle": "C7-C8-O9", "value_degrees": 110.7}
{"angle": "C8-O9-C5", "value_degrees": 106.8}

## Cc1cncc(C(C)(C)C)c1

{"bond": "C1-C2", "length_angstrom": 1.501}
{"bond": "C2:C3", "length_angstrom": 1.395}
{"bond": "C3:N4", "length_angstrom": 1.330}
{"bond": "N4:C5", "length_angstrom": 1.338}
{"bond": "C5:C6", "length_angstrom": 1.394}
{"bond": "C6-C7", "length_angstrom": 1.523}
{"bond": "C7-C8", "length_angstrom": 1.527}
{"bond": "C7-C9", "length_angstrom": 1.532}
{"bond": "C7-C10", "length_angstrom": 1.533}
{"bond": "C6:C11", "length_angstrom": 1.396}
{"bond": "C11:C2", "length_angstrom": 1.388}

{"angle": "C1-C2-C3", "value_degrees": 121.0}
{"angle": "C1-C2-C11", "value_degrees": 121.9}
{"angle": "C3-C2-C11", "value_degrees": 117.1}
{"angle": "C2-C3-N4", "value_degrees": 124.0}
{"angle": "C3-N4-C5", "value_degrees": 117.5}
{"angle": "N4-C5-C6", "value_degrees": 124.3}
{"angle": "C5-C6-C7", "value_degrees": 123.1}
{"angle": "C5-C6-C11", "value_degrees": 116.4}
{"angle": "C7-C6-C11", "value_degrees": 120.5}
{"angle": "C6-C7-C8", "value_degrees": 112.1}
{"angle": "C6-C7-C9", "value_degrees": 109.4}
{"angle": "C6-C7-C10", "value_degrees": 109.2}
{"angle": "C8-C7-C9", "value_degrees": 108.4}
{"angle": "C8-C7-C10", "value_degrees": 108.4}

## CSc1nc(N(C)C)ns1

{"bond": "C1-S2", "length_angstrom": 1.800}
{"bond": "S2-C3", "length_angstrom": 1.735}
{"bond": "C3:N4", "length_angstrom": 1.305}
{"bond": "N4:C5", "length_angstrom": 1.380}
{"bond": "C5-N6", "length_angstrom": 1.367}
{"bond": "N6-C7", "length_angstrom": 1.451}
{"bond": "N6-C8", "length_angstrom": 1.449}
{"bond": "C5:N9", "length_angstrom": 1.319}
{"bond": "N9:S10", "length_angstrom": 1.655}
{"bond": "S10:C3", "length_angstrom": 1.721}

{"angle": "C1-S2-C3", "value_degrees": 99.3}
{"angle": "S2-C3-N4", "value_degrees": 124.9}
{"angle": "S2-C3-S10", "value_degrees": 122.7}
{"angle": "N4-C3-S10", "value_degrees": 112.4}
{"angle": "C3-N4-C5", "value_degrees": 108.2}
{"angle": "N4-C5-N6", "value_degrees": 119.0}
{"angle": "N4-C5-N9", "value_degrees": 119.5}
{"angle": "N6-C5-N9", "value_degrees": 121.5}
{"angle": "C5-N6-C7", "value_degrees": 118.3}
{"angle": "C5-N6-C8", "value_degrees": 116.5}
{"angle": "C7-N6-C8", "value_degrees": 115.4}
{"angle": "C5-N9-S10", "value_degrees": 107.5}
{"angle": "N9-S10-C3", "value_degrees": 92.4}